A molecule relaxed and distorted: computed positions (Å); atoms in the order of the SMILES, hydrogens last

**FCC=C=CCl**

1.104 eV higher:
atom x y z
F1 1.541 1.391 -1.580
C2 0.783 0.330 -1.324
C3 -0.372 0.512 -0.536
C4 -0.545 -0.069 0.687
C5 -0.817 -0.560 1.797
Cl6 -1.562 -2.159 1.871
H7 1.634 -0.358 -0.777
H8 0.757 -0.265 -2.160
H9 -1.126 1.192 -0.846
H10 -0.552 -0.139 2.731

Relaxed:
atom x y z
F1 1.548 1.503 -1.521
C2 0.939 0.284 -1.261
C3 -0.331 0.515 -0.506
C4 -0.573 -0.044 0.651
C5 -0.796 -0.604 1.807
Cl6 -1.543 -2.160 1.953
H7 1.629 -0.330 -0.688
H8 0.737 -0.186 -2.224
H9 -1.069 1.164 -0.960
H10 -0.541 -0.144 2.748